## Conformers of C[C@](N)(C#N)n1nnc(NC(=O)n2ncnn2)n1 (computed, gas phase, atoms numbered as in the SMILES, hydrogens last, ±0.1 kcal/mol)

conformer,shape,relative energy (kcal/mol)
1,C1-C2-N3-H22 175°; C1-C2-N6-N7 20°; N8-C9-N10-C11 -172°; C9-N10-C11-O12 1°; N10-C11-N13-N14 0°,0.00
2,C1-C2-N3-H22 -180°; C1-C2-N6-N7 10°; N8-C9-N10-C11 -173°; C9-N10-C11-O12 -1°; N10-C11-N13-N14 -180°,0.72
3,C1-C2-N3-H22 56°; C1-C2-N6-N7 -137°; N8-C9-N10-C11 -2°; C9-N10-C11-O12 1°; N10-C11-N13-N14 179°,1.94
4,C1-C2-N3-H22 55°; C1-C2-N6-N7 8°; N8-C9-N10-C11 10°; C9-N10-C11-O12 -2°; N10-C11-N13-N14 0°,2.14
5,C1-C2-N3-H22 56°; C1-C2-N6-N7 -136°; N8-C9-N10-C11 0°; C9-N10-C11-O12 1°; N10-C11-N13-N14 0°,2.20